# Computed reaction enthalpies from bond strengths (isolated molecules, 298.15 K, bond dissociation enthalpies in kJ/mol, from a machine-learned potential, ±3 kJ/mol)

COC(=O)c1ccc2ccc(S(C)(=O)=O)nc2c1 + ammonia, N -> CS(=O)(=O)c1ccc2ccc(C(N)=O)cc2n1 + methanol, CO; broken C-O in COC(=O)c1ccc2ccc(S(C)(=O)=O)nc2c1 423.3, N-H in ammonia, N 448.6; formed C-N in CS(=O)(=O)c1ccc2ccc(C(N)=O)cc2n1 414.3, O-H in methanol, CO 438.1; ΔH 871.9 - 852.4 = 19.5 kJ/mol